Bond lengths and angles (computed, isolated molecules, atoms numbered as in the SMILES, hydrogens last)

CP(C)[C@@]1(C(C)(C)[Si](C)(C)C)C[C@H](CN)[C@@H](O)C1:

| bond | length (Å) |
| --- | --- |
| C1-P2 | 1.841 |
| P2-C3 | 1.843 |
| P2-C4 | 1.882 |
| C4-C5 | 1.571 |
| C5-C6 | 1.541 |
| C5-C7 | 1.539 |
| C5-Si8 | 1.936 |
| Si8-C9 | 1.878 |
| Si8-C10 | 1.874 |
| Si8-C11 | 1.873 |
| C4-C12 | 1.565 |
| C12-C13 | 1.528 |
| C13-C14 | 1.524 |
| C14-N15 | 1.459 |
| C13-C16 | 1.519 |
| C16-O17 | 1.424 |
| C16-C18 | 1.525 |
| C18-C4 | 1.553 |
| C1-H19 | 1.090 |
| C1-H20 | 1.091 |
| C1-H21 | 1.088 |
| C3-H22 | 1.091 |
| C3-H23 | 1.086 |
| C3-H24 | 1.091 |
| C6-H25 | 1.089 |
| C6-H26 | 1.092 |
| C6-H27 | 1.090 |
| C7-H28 | 1.093 |
| C7-H29 | 1.087 |
| C7-H30 | 1.092 |
| C9-H31 | 1.092 |
| C9-H32 | 1.090 |
| C9-H33 | 1.092 |
| C10-H34 | 1.093 |
| C10-H35 | 1.091 |
| C10-H36 | 1.089 |
| C11-H37 | 1.089 |
| C11-H38 | 1.093 |
| C11-H39 | 1.090 |
| C12-H40 | 1.090 |
| C12-H41 | 1.090 |
| C13-H42 | 1.095 |
| C14-H43 | 1.092 |
| C14-H44 | 1.095 |
| N15-H45 | 1.012 |
| N15-H46 | 1.012 |
| C16-H47 | 1.096 |
| O17-H48 | 0.960 |
| C18-H49 | 1.090 |
| C18-H50 | 1.092 |

| angle | value (degrees) |
| --- | --- |
| C1-P2-C3 | 95.8 |
| C1-P2-C4 | 102.4 |
| C3-P2-C4 | 105.8 |
| P2-C4-C5 | 109.8 |
| P2-C4-C12 | 106.1 |
| P2-C4-C18 | 113.2 |
| C5-C4-C12 | 111.1 |
| C5-C4-C18 | 113.0 |
| C12-C4-C18 | 103.2 |
| C4-C5-C6 | 110.0 |
| C4-C5-C7 | 111.5 |
| C4-C5-Si8 | 115.7 |
| C6-C5-C7 | 105.7 |
| C6-C5-Si8 | 108.6 |

CP(C)[C@@]1(C(C)(C)[Si](C)(C)C)C[C@H](CN)[C@H](O)C1:

| bond | length (Å) |
| --- | --- |
| C1-P2 | 1.844 |
| P2-C3 | 1.840 |
| P2-C4 | 1.904 |
| C4-C5 | 1.567 |
| C5-C6 | 1.539 |
| C5-C7 | 1.541 |
| C5-Si8 | 1.927 |
| Si8-C9 | 1.879 |
| Si8-C10 | 1.877 |
| Si8-C11 | 1.873 |
| C4-C12 | 1.537 |
| C12-C13 | 1.525 |
| C13-C14 | 1.518 |
| C14-N15 | 1.469 |
| C13-C16 | 1.550 |
| C16-O17 | 1.420 |
| C16-C18 | 1.536 |
| C18-C4 | 1.546 |
| C1-H19 | 1.091 |
| C1-H20 | 1.088 |
| C1-H21 | 1.089 |
| C3-H22 | 1.089 |
| C3-H23 | 1.091 |
| C3-H24 | 1.090 |
| C6-H25 | 1.092 |
| C6-H26 | 1.091 |
| C6-H27 | 1.090 |
| C7-H28 | 1.091 |
| C7-H29 | 1.092 |
| C7-H30 | 1.093 |
| C9-H31 | 1.092 |
| C9-H32 | 1.091 |
| C9-H33 | 1.089 |
| C10-H34 | 1.090 |
| C10-H35 | 1.091 |
| C10-H36 | 1.092 |
| C11-H37 | 1.093 |
| C11-H38 | 1.090 |
| C11-H39 | 1.091 |
| C12-H40 | 1.090 |
| C12-H41 | 1.093 |
| C13-H42 | 1.093 |
| C14-H43 | 1.095 |
| C14-H44 | 1.090 |
| N15-H45 | 1.012 |
| N15-H46 | 1.012 |
| C16-H47 | 1.093 |
| O17-H48 | 0.967 |
| C18-H49 | 1.088 |
| C18-H50 | 1.090 |

| angle | value (degrees) |
| --- | --- |
| C1-P2-C3 | 97.9 |
| C1-P2-C4 | 107.1 |
| C3-P2-C4 | 104.2 |
| P2-C4-C5 | 107.4 |
| P2-C4-C12 | 114.1 |
| P2-C4-C18 | 108.3 |
| C5-C4-C12 | 113.0 |
| C5-C4-C18 | 112.2 |
| C12-C4-C18 | 101.8 |
| C4-C5-C6 | 109.9 |
| C4-C5-C7 | 110.5 |
| C4-C5-Si8 | 116.2 |
| C6-C5-C7 | 107.5 |
| C6-C5-Si8 | 107.3 |

CP(C)[C@@]1([C@@H](CC[C@@H]2CCCN2)Cc2cnnnc2)CCCCN1:

| bond | length (Å) |
| --- | --- |
| C1-P2 | 1.842 |
| P2-C3 | 1.841 |
| P2-C4 | 1.919 |
| C4-C5 | 1.560 |
| C5-C6 | 1.538 |
| C6-C7 | 1.524 |
| C7-C8 | 1.527 |
| C8-C9 | 1.535 |
| C9-C10 | 1.540 |
| C10-C11 | 1.550 |
| C11-N12 | 1.471 |
| C5-C13 | 1.547 |
| C13-C14 | 1.497 |
| C14:C15 | 1.383 |
| C15:N16 | 1.338 |
| N16:N17 | 1.319 |
| N17:N18 | 1.327 |
| N18:C19 | 1.331 |
| C4-C20 | 1.539 |
| C20-C21 | 1.525 |
| C21-C22 | 1.519 |
| C22-C23 | 1.515 |
| C23-N24 | 1.460 |
| N24-C4 | 1.463 |
| N12-C8 | 1.468 |
| C19:C14 | 1.386 |
| C1-H25 | 1.093 |
| C1-H26 | 1.088 |
| C1-H27 | 1.090 |
| C3-H28 | 1.087 |
| C3-H29 | 1.091 |
| C3-H30 | 1.090 |
| C5-H31 | 1.095 |
| C6-H32 | 1.090 |
| C6-H33 | 1.096 |
| C7-H34 | 1.090 |
| C7-H35 | 1.093 |
| C8-H36 | 1.092 |
| C9-H37 | 1.091 |
| C9-H38 | 1.090 |
| C10-H39 | 1.089 |
| C10-H40 | 1.088 |
| C11-H41 | 1.088 |
| C11-H42 | 1.090 |
| N12-H43 | 1.012 |
| C13-H44 | 1.089 |
| C13-H45 | 1.093 |
| C15-H46 | 1.084 |
| C19-H47 | 1.082 |
| C20-H48 | 1.089 |
| C20-H49 | 1.093 |
| C21-H50 | 1.091 |
| C21-H51 | 1.093 |
| C22-H52 | 1.090 |
| C22-H53 | 1.093 |
| C23-H54 | 1.091 |
| C23-H55 | 1.094 |
| N24-H56 | 1.012 |

| angle | value (degrees) |
| --- | --- |
| C1-P2-C3 | 95.6 |
| C1-P2-C4 | 101.6 |
| C3-P2-C4 | 104.7 |
| P2-C4-C5 | 106.2 |
| P2-C4-C20 | 107.2 |
| P2-C4-N24 | 117.4 |
| C5-C4-C20 | 111.9 |
| C5-C4-N24 | 104.5 |
| C20-C4-N24 | 109.6 |
| C4-C5-C6 | 116.8 |
| C4-C5-C13 | 112.9 |
| C6-C5-C13 | 110.8 |
| C5-C6-C7 | 117.8 |
| C6-C7-C8 | 111.9 |

CP(C)[C@@]1([C@H](CC[C@H]2CCCN2)Cc2cnnnc2)CCCCN1:

| bond | length (Å) |
| --- | --- |
| C1-P2 | 1.844 |
| P2-C3 | 1.840 |
| P2-C4 | 1.890 |
| C4-C5 | 1.557 |
| C5-C6 | 1.535 |
| C6-C7 | 1.524 |
| C7-C8 | 1.516 |
| C8-C9 | 1.536 |
| C9-C10 | 1.542 |
| C10-C11 | 1.547 |
| C11-N12 | 1.466 |
| C5-C13 | 1.547 |
| C13-C14 | 1.496 |
| C14:C15 | 1.385 |
| C15:N16 | 1.334 |
| N16:N17 | 1.324 |
| N17:N18 | 1.322 |
| N18:C19 | 1.336 |
| C4-C20 | 1.551 |
| C20-C21 | 1.526 |
| C21-C22 | 1.521 |
| C22-C23 | 1.521 |
| C23-N24 | 1.469 |
| N24-C4 | 1.471 |
| N12-C8 | 1.467 |
| C19:C14 | 1.385 |
| C1-H25 | 1.092 |
| C1-H26 | 1.090 |
| C1-H27 | 1.088 |
| C3-H28 | 1.090 |
| C3-H29 | 1.088 |
| C3-H30 | 1.091 |
| C5-H31 | 1.096 |
| C6-H32 | 1.090 |
| C6-H33 | 1.093 |
| C7-H34 | 1.097 |
| C7-H35 | 1.094 |
| C8-H36 | 1.096 |
| C9-H37 | 1.089 |
| C9-H38 | 1.092 |
| C10-H39 | 1.089 |
| C10-H40 | 1.089 |
| C11-H41 | 1.088 |
| C11-H42 | 1.091 |
| N12-H43 | 1.017 |
| C13-H44 | 1.085 |
| C13-H45 | 1.093 |
| C15-H46 | 1.082 |
| C19-H47 | 1.084 |
| C20-H48 | 1.090 |
| C20-H49 | 1.094 |
| C21-H50 | 1.093 |
| C21-H51 | 1.091 |
| C22-H52 | 1.091 |
| C22-H53 | 1.095 |
| C23-H54 | 1.090 |
| C23-H55 | 1.091 |
| N24-H56 | 1.011 |

| angle | value (degrees) |
| --- | --- |
| C1-P2-C3 | 96.5 |
| C1-P2-C4 | 101.5 |
| C3-P2-C4 | 106.0 |
| P2-C4-C5 | 111.0 |
| P2-C4-C20 | 103.3 |
| P2-C4-N24 | 111.8 |
| C5-C4-C20 | 109.4 |
| C5-C4-N24 | 109.2 |
| C20-C4-N24 | 112.0 |
| C4-C5-C6 | 113.4 |
| C4-C5-C13 | 113.4 |
| C6-C5-C13 | 109.3 |
| C5-C6-C7 | 112.3 |
| C6-C7-C8 | 113.2 |

CP(C)[C@@]1(C(F)(F)F)C[C@@H]1C(F)F:

| bond | length (Å) |
| --- | --- |
| C1-P2 | 1.832 |
| P2-C3 | 1.834 |
| P2-C4 | 1.846 |
| C4-C5 | 1.500 |
| C5-F6 | 1.340 |
| C5-F7 | 1.337 |
| C5-F8 | 1.345 |
| C4-C9 | 1.513 |
| C9-C10 | 1.493 |
| C10-C11 | 1.494 |
| C11-F12 | 1.360 |
| C11-F13 | 1.361 |
| C10-C4 | 1.516 |
| C1-H14 | 1.088 |
| C1-H15 | 1.090 |
| C1-H16 | 1.088 |
| C3-H17 | 1.089 |
| C3-H18 | 1.090 |
| C3-H19 | 1.087 |
| C9-H20 | 1.080 |
| C9-H21 | 1.079 |
| C10-H22 | 1.083 |
| C11-H23 | 1.084 |

| angle | value (degrees) |
| --- | --- |
| C1-P2-C3 | 100.1 |
| C1-P2-C4 | 104.1 |
| C3-P2-C4 | 101.4 |
| P2-C4-C5 | 120.4 |
| P2-C4-C9 | 115.4 |
| P2-C4-C10 | 110.5 |
| C5-C4-C9 | 115.8 |
| C5-C4-C10 | 120.8 |
| C9-C4-C10 | 59.1 |
| C4-C5-F6 | 111.0 |
| C4-C5-F7 | 112.6 |
| C4-C5-F8 | 113.3 |
| F6-C5-F7 | 107.0 |
| F6-C5-F8 | 105.9 |

CP(C)[C@@]1(C(N)=O)NC[C@@H]2[C@@H](O)S[C@@]2(C=O)S1:

| bond | length (Å) |
| --- | --- |
| C1-P2 | 1.832 |
| P2-C3 | 1.835 |
| P2-C4 | 1.894 |
| C4-C5 | 1.534 |
| C5-N6 | 1.350 |
| C5=O7 | 1.218 |
| C4-N8 | 1.454 |
| N8-C9 | 1.479 |
| C9-C10 | 1.513 |
| C10-C11 | 1.519 |
| C11-O12 | 1.383 |
| C11-S13 | 1.902 |
| S13-C14 | 1.839 |
| C14-C15 | 1.519 |
| C15=O16 | 1.209 |
| C14-S17 | 1.791 |
| S17-C4 | 1.864 |
| C14-C10 | 1.524 |
| C1-H18 | 1.091 |
| C1-H19 | 1.090 |
| C1-H20 | 1.088 |
| C3-H21 | 1.089 |
| C3-H22 | 1.088 |
| C3-H23 | 1.090 |
| N6-H24 | 1.003 |
| N6-H25 | 1.003 |
| N8-H26 | 1.014 |
| C9-H27 | 1.089 |
| C9-H28 | 1.087 |
| C10-H29 | 1.093 |
| C11-H30 | 1.088 |
| O12-H31 | 0.959 |
| C15-H32 | 1.101 |

| angle | value (degrees) |
| --- | --- |
| C1-P2-C3 | 98.9 |
| C1-P2-C4 | 101.5 |
| C3-P2-C4 | 102.0 |
| P2-C4-C5 | 110.7 |
| P2-C4-N8 | 105.0 |
| P2-C4-S17 | 102.8 |
| C5-C4-N8 | 111.2 |
| C5-C4-S17 | 110.1 |
| N8-C4-S17 | 116.6 |
| C4-C5-N6 | 114.3 |
| C4-C5-O7 | 122.5 |
| N6-C5-O7 | 123.1 |
| C4-N8-C9 | 118.6 |
| N8-C9-C10 | 108.8 |